Geometry, calculated (isolated molecules, Å, at the energy minimum):

36
C13H19N3O
C -0.4431 -1.0964 -0.4992
O -0.3637 -1.2657 0.9062
H -1.0335 -0.9444 3.1933
H -2.4134 -0.3919 -0.0644
N 2.0305 -2.2598 3.3764
H -0.0119 -0.5483 -3.0592
H 0.6519 1.2440 0.7547
C -0.0332 1.5885 -3.1264
H -1.2655 2.9472 -1.9816
H 1.3737 -0.0712 -1.1706
H 2.8865 -2.6975 5.2069
C 0.1117 1.3627 -0.1863
H -0.0516 -2.0009 -0.9832
C -0.1288 -1.3429 3.6242
H 1.0073 1.5548 -3.4620
H -0.9437 1.4686 0.0801
C 2.0113 -2.3009 4.7123
H 0.1231 3.6998 -2.7368
C -0.2078 2.8005 -2.2158
C 0.5690 2.6206 -0.9164
C -0.3640 0.2735 -2.4281
H 1.6376 2.5444 -1.1410
C 0.3032 0.1211 -1.0544
H -2.4105 -1.8206 -1.0801
C 0.9096 -1.6791 1.3262
C -1.8599 0.0357 -2.1414
H 1.1683 -2.6596 0.9102
C -1.9041 -0.8754 -0.8972
H -2.3549 -0.4114 -3.0018
H 1.6884 -0.9749 1.0110
N -0.0739 -1.4132 4.9482
N 1.0291 -1.9055 5.5136
H 0.4413 3.4931 -0.2743
H -2.3656 0.9798 -1.9403
C 0.9343 -1.7669 2.8211
H -0.6478 1.6922 -4.0236

Structure: c1nncc(CO[C@H]2CC[C@H]3CCCC[C@H]32)n1

36
C13H19N3O
H -0.6327 2.0851 3.6689
C -2.1815 -0.2117 0.9074
H -0.2072 0.3897 3.5308
H 1.1058 1.1942 -2.5285
N 4.8785 -0.8197 -1.5627
C -2.6144 -0.4470 2.3418
C -2.2849 -1.3638 -0.0872
C -0.7018 0.1454 0.8329
H -0.1366 -0.7028 1.2424
H -2.7500 0.6422 0.5128
H 3.2005 -0.7353 -0.3808
H 0.6946 1.6116 1.5886
C 2.7676 -0.1188 -2.4110
C -0.3722 1.3880 1.6360
H -1.9060 -2.2739 0.3826
H -0.6940 1.1468 -1.0723
H -1.9369 -0.5484 -2.0865
H 0.7476 -0.4905 -2.9171
H -3.3043 -1.5626 -0.4143
N 3.2721 0.0782 -3.6191
C 1.3066 0.1575 -2.2325
H -3.6801 -0.6773 2.3970
C 4.5767 -0.1906 -3.7317
C -2.2911 0.7896 3.1833
H -0.7575 -1.7633 -1.6150
C -0.8163 1.1820 3.0855
H 5.0295 -0.0426 -4.7018
H -2.0761 -1.3142 2.7386
H -2.5610 0.6178 4.2261
C -1.3597 -0.9330 -1.2465
N 5.3920 -0.6252 -2.7779
H -0.9042 2.2437 1.2066
H -2.9057 1.6242 2.8322
O 0.9477 -0.0670 -0.8953
C -0.4333 0.1632 -0.6596
C 3.5884 -0.5715 -1.3738

Structure: c1nncc(CO[C@H]2CC[C@H]3CCCC[C@@H]32)n1

36
C13H19N3O
H -1.0293 -1.4427 2.5789
H 1.4411 1.0867 0.2706
H 2.5824 -0.1646 0.7399
C 2.2351 1.2343 -2.4310
H -3.9854 1.2424 5.0745
H 3.6245 -0.1131 -1.4966
N -2.8786 0.2771 3.6182
C -1.0199 -1.9781 -0.8211
H -0.5747 1.9273 1.8520
C -0.6291 -1.4196 -2.2099
C -3.2086 1.3580 4.3321
H -2.0334 -1.6837 -0.5515
H 0.3521 -2.1045 0.9072
H -0.0911 -2.1775 -2.7840
C -1.3491 1.7410 2.5790
H 1.6681 2.1294 -2.1582
H 2.9506 1.5361 -3.1970
H 1.8344 -0.6754 -3.3556
C 0.3178 -0.2648 -1.9010
H -1.4964 -1.1205 -2.7964
C 1.0822 -0.7931 -0.6896
H -0.2704 0.5979 -1.5662
N -2.6867 2.5750 4.2343
H 1.6770 -1.6499 -1.0361
C -1.9236 0.4743 2.7228
C -1.4962 -0.7090 1.9092
N -1.7287 2.7689 3.3269
C 2.0232 0.2427 -0.1050
H -2.3905 -1.1793 1.4873
H 3.6359 1.5001 -0.8089
C 1.2689 0.1894 -2.9920
H -0.9863 -3.0665 -0.7985
C 2.9806 0.7204 -1.1990
H 0.7217 0.5956 -3.8448
O -0.5970 -0.2873 0.9210
C -0.0205 -1.3668 0.1884

Structure: c1nncc(CO[C@H]2CC[C@@H]3CCCC[C@H]32)n1